# Reaction thermochemistry (calculated, gas phase, 298.15 K, from a machine-learned potential, ±3 kJ/mol)

| reaction | type | ΔH (kJ/mol) |
| --- | --- | --- |
| OCc1cncc(F)c1 + O[N+](=O)[O-] (nitric acid) -> O=[N+]([O-])c1ncc(F)cc1CO + O (water) | nitration of the aromatic ring with nitric acid | -117 |
| OCc1cncc(F)c1 + C (methane) -> CO (methanol) + Cc1cncc(F)c1 | exchange of groups with methane | 18 |
| OCc1cncc(F)c1 + ClCl (chlorine) -> OCc1cc(F)cnc1Cl + Cl (hydrogen chloride) | chlorination of the aromatic ring | -130 |
| OCc1cncc(F)c1 + ClCl (chlorine) -> OC(Cl)c1cncc(F)c1 + Cl (hydrogen chloride) | chlorination of a saturated carbon | -135 |